Distorted molecules, computed positions (Å), displacements from the relaxed shape (Å), forces (kcal/mol/Å, ±0.2) and work on the way back, half of force times distance (kcal/mol). Atoms in the order of the SMILES, hydrogens last

c1ccc(OCOCOCc2ccco2)cc1

Positions:
C1 -3.884 -1.962 2.130
C2 -4.097 -0.620 2.437
C3 -3.239 0.355 1.954
C4 -2.092 0.075 1.124
O5 -1.367 1.029 0.728
C6 -0.391 0.744 -0.242
O7 0.687 0.013 0.267
C8 1.496 0.748 1.155
O9 2.183 1.796 0.539
C10 3.269 1.386 -0.288
C11 2.856 0.740 -1.561
C12 2.343 1.226 -2.720
C13 2.054 0.090 -3.541
C14 2.423 -0.995 -2.816
O15 2.920 -0.620 -1.611
C16 -1.923 -1.345 0.850
C17 -2.799 -2.312 1.338
H18 -4.551 -2.722 2.509
H19 -4.938 -0.332 3.052
H20 -3.392 1.401 2.175
H21 -0.063 1.714 -0.610
H22 -0.809 0.143 -1.048
H23 0.888 1.207 1.933
H24 2.189 0.018 1.575
H25 3.918 0.701 0.266
H26 3.820 2.298 -0.500
H27 2.187 2.264 -2.955
H28 1.639 0.083 -4.532
H29 2.415 -2.050 -3.014
H30 -1.064 -1.639 0.269
H31 -2.616 -3.351 1.100

Displacements:
C1 0.000 0.000 0.000
C2 0.000 0.000 0.000
C3 0.000 0.000 0.000
C4 0.062 0.083 -0.034
O5 0.000 0.000 0.000
C6 0.000 0.000 0.000
O7 0.000 0.000 0.000
C8 0.000 0.000 0.000
O9 0.000 0.000 0.000
C10 0.000 0.000 0.000
C11 0.000 0.000 0.000
C12 0.000 0.000 0.000
C13 0.000 0.000 0.000
C14 0.000 0.000 0.000
O15 0.000 0.000 0.000
C16 0.000 0.000 0.000
C17 0.000 0.000 0.000
H18 0.000 0.000 0.000
H19 0.000 0.000 0.000
H20 0.000 0.000 0.000
H21 0.000 0.000 0.000
H22 0.000 0.000 0.000
H23 0.000 0.000 0.000
H24 0.000 0.000 0.000
H25 0.000 0.000 0.000
H26 0.000 0.000 0.000
H27 0.000 0.000 0.000
H28 0.000 0.000 0.000
H29 0.000 0.000 0.000
H30 0.000 0.000 0.000
H31 0.000 0.000 0.000

Forces:
C1 -1.8 -1.0 1.2
C2 6.8 -1.7 -4.9
C3 31.5 12.6 -20.4
C4 -110.1 -140.3 62.0
O5 57.1 74.7 -31.9
C6 12.9 2.9 -7.4
O7 -4.4 1.2 -0.6
C8 1.6 1.3 0.4
O9 -1.0 -0.5 0.6
C10 0.6 -0.6 0.1
C11 0.2 -0.5 0.3
C12 -0.3 -0.2 -0.7
C13 0.2 -0.2 1.0
C14 0.3 0.8 0.0
O15 -0.1 0.5 0.1
C16 11.6 42.6 -3.2
C17 0.4 9.1 0.4
H18 0.0 0.2 -0.2
H19 0.5 1.0 -0.2
H20 -4.5 2.0 3.4
H21 0.0 -0.5 0.5
H22 -1.8 -0.1 1.2
H23 0.2 0.1 0.1
H24 -0.3 0.0 -0.1
H25 -0.2 0.4 -0.3
H26 0.0 0.1 0.1
H27 -0.1 0.4 -0.1
H28 -0.2 0.0 -0.6
H29 -0.1 -0.6 -0.1
H30 0.2 -4.5 -0.4
H31 0.8 0.9 -0.4

Work:
C1 0.0
C2 0.0
C3 0.0
C4 10.3
O5 0.0
C6 0.0
O7 0.0
C8 0.0
O9 0.0
C10 0.0
C11 0.0
C12 0.0
C13 0.0
C14 0.0
O15 0.0
C16 0.0
C17 0.0
H18 0.0
H19 0.0
H20 0.0
H21 0.0
H22 0.0
H23 0.0
H24 0.0
H25 0.0
H26 0.0
H27 0.0
H28 0.0
H29 0.0
H30 0.0
H31 0.0

Sum of the work: 10.3 kcal/mol. Energy above the relaxed shape: 9.6 kcal/mol

F[C@@H]1C[C@@H]1/C=C\OC(F)(F)F

Positions:
F1 2.596 1.415 -1.221
C2 2.478 0.259 -0.487
C3 2.034 -0.961 -1.231
C4 1.106 -0.242 -0.184
C5 -0.027 0.492 -0.714
C6 -1.239 0.552 -0.095
O7 -1.423 -0.219 1.087
C8 -2.676 -0.145 1.644
F9 -3.634 -0.522 0.768
F10 -2.928 1.160 1.946
F11 -2.736 -0.897 2.650
H12 3.238 0.219 0.272
H13 2.430 -1.920 -0.943
H14 1.753 -0.851 -2.237
H15 1.035 -0.718 0.761
H16 0.092 1.100 -1.568
H17 -2.083 1.118 -0.471

Displacements:
F1 0.002 0.011 0.018
C2 -0.018 0.003 0.017
C3 0.026 -0.010 -0.024
C4 -0.012 -0.002 0.006
C5 0.011 -0.034 -0.038
C6 -0.011 0.008 -0.006
O7 0.019 -0.009 0.026
C8 -0.011 -0.044 0.035
F9 -0.004 -0.035 -0.004
F10 0.018 0.009 -0.027
F11 -0.034 -0.027 -0.029
H12 -0.035 0.024 0.029
H13 0.008 -0.008 0.003
H14 0.011 -0.033 0.007
H15 0.041 0.006 -0.005
H16 0.014 -0.028 -0.003
H17 -0.010 0.007 -0.027

Forces:
F1 -2.8 -3.5 2.5
C2 0.9 -1.2 -16.3
C3 -0.9 9.3 45.7
C4 24.1 -5.0 -27.2
C5 -51.3 0.2 42.7
C6 32.9 -16.9 -3.9
O7 -16.0 7.7 -12.1
C8 17.0 50.6 -72.8
F9 6.6 4.9 6.7
F10 -5.6 -22.8 6.8
F11 -1.2 -24.0 48.9
H12 2.7 -3.1 2.3
H13 2.5 -1.0 -0.2
H14 -5.6 5.6 -22.9
H15 -8.6 -7.1 12.8
H16 3.5 10.0 -18.8
H17 1.7 -3.8 5.7

Work:
F1 0.0
C2 0.1
C3 0.6
C4 0.2
C5 1.1
C6 0.2
O7 0.3
C8 2.5
F9 0.1
F10 0.2
F11 0.4
H12 0.1
H13 0.0
H14 0.2
H15 0.2
H16 0.1
H17 0.1

Sum of the work: 6.5 kcal/mol. Energy above the relaxed shape: 6.4 kcal/mol

Nc1ccc(COO)cc1

Positions:
N1 2.035 2.458 1.035
C2 0.950 1.445 0.731
C3 -0.065 1.741 -0.173
C4 -1.058 0.750 -0.436
C5 -0.667 -0.705 0.112
C6 -1.571 -1.703 -0.431
O7 -1.443 -2.127 -1.768
O8 -0.154 -2.650 -2.049
C9 0.430 -0.861 0.767
C10 1.226 0.082 1.185
H11 1.537 3.402 0.888
H12 2.359 2.356 1.769
H13 -0.317 2.639 -0.465
H14 -1.851 0.835 -1.136
H15 -1.522 -2.644 0.086
H16 -2.765 -1.597 -0.335
H17 0.326 -1.930 -2.304
H18 0.458 -1.872 1.079
H19 2.159 0.008 1.737

Displacements:
N1 0.126 -0.031 0.083
C2 -0.064 -0.017 0.076
C3 0.035 0.037 -0.017
C4 -0.099 0.080 0.058
C5 0.069 -0.074 0.153
C6 0.080 0.042 0.017
O7 0.095 -0.051 0.062
O8 0.069 0.000 -0.037
C9 0.051 0.005 0.008
C10 -0.019 -0.081 0.078
H11 0.028 -0.010 -0.033
H12 -0.081 0.009 -0.026
H13 -0.030 -0.068 0.054
H14 -0.035 -0.040 -0.014
H15 -0.050 -0.005 -0.065
H16 -0.067 -0.142 0.021
H17 0.029 -0.071 -0.099
H18 -0.117 -0.002 -0.033
H19 0.051 0.051 0.010

Forces:
N1 -256.6 61.4 -404.2
C2 84.4 -16.1 21.5
C3 -39.4 -124.5 39.4
C4 102.8 -78.5 53.6
C5 -146.5 159.2 -133.7
C6 -70.3 -67.8 25.3
O7 -15.8 30.3 -36.8
O8 -31.7 -81.3 36.0
C9 4.7 -107.4 42.7
C10 59.0 153.2 4.7
H11 38.5 -43.9 16.4
H12 159.9 -46.6 373.3
H13 -11.2 111.4 -35.7
H14 -15.2 6.9 -5.5
H15 15.3 -12.0 24.2
H16 61.3 19.0 -9.9
H17 41.7 74.6 -24.4
H18 27.6 -24.7 11.9
H19 -8.5 -13.2 1.2

Work:
N1 33.9
C2 1.7
C3 3.3
C4 6.7
C5 21.2
C6 4.0
O7 2.7
O8 1.8
C9 0.0
C10 6.6
H11 -0.5
H12 11.5
H13 4.6
H14 -0.2
H15 1.1
H16 3.5
H17 0.8
H18 1.8
H19 0.5

Sum of the work: 105.1 kcal/mol. Energy above the relaxed shape: 101.7 kcal/mol